Computed geometry (gas phase, Å, at the energy minimum)

CC[C@@H]([C@@H]1CCC[C@@H]2C[C@H]21)[C@@H]1CCS[C@@H]1NC(=O)[C@H]1CN1, C17H28N2OS:

49
C17H28N2OS
C 2.88 1.03 -1.91
C 1.45 0.91 -1.41
C 1.32 0.02 -0.15
C 0.40 0.66 0.90
C 1.00 2.00 1.48
C 1.53 1.90 2.94
C 0.49 1.37 3.99
C -0.54 0.65 3.15
C -1.00 -0.76 2.89
C 0.17 -0.18 2.12
C 0.92 -1.44 -0.42
C 1.68 -2.14 -1.54
C 1.15 -3.56 -1.58
S -0.65 -3.43 -1.30
C -0.58 -1.71 -0.68
N -1.23 -0.81 -1.61
C -2.35 -0.12 -1.28
O -2.78 -0.02 -0.14
C -3.04 0.54 -2.43
C -4.52 0.40 -2.47
N -3.91 1.67 -2.10
H 3.52 1.46 -1.15
H 2.93 1.67 -2.80
H 3.30 0.06 -2.18
H 0.81 0.53 -2.20
H 1.07 1.90 -1.18
H 2.31 -0.03 0.30
H -0.56 0.90 0.43
H 0.24 2.78 1.44
H 1.82 2.34 0.86
H 2.40 1.25 2.95
H 1.89 2.89 3.24
H 0.05 2.19 4.56
H 0.99 0.70 4.69
H -1.22 1.35 2.67
H -0.75 -1.56 3.56
H -1.98 -0.83 2.43
H 1.10 -0.57 2.52
H 1.13 -1.99 0.50
H 1.50 -1.64 -2.50
H 2.75 -2.13 -1.36
H 1.32 -4.06 -2.53
H 1.59 -4.16 -0.79
H -1.14 -1.64 0.25
H -1.06 -0.97 -2.59
H -2.48 0.64 -3.36
H -4.96 -0.19 -1.68
H -5.01 0.39 -3.43
H -3.91 1.74 -1.08

Rotational constants (GHz): 0.301, 0.231, 0.185

CC[C@@H]([C@@H]1CCC[C@H]2C[C@H]21)[C@@H]1CCS[C@@H]1NC(=O)[C@@H]1CN1, C17H28N2OS:

49
C17H28N2OS
C 0.62 -2.19 3.14
C 0.30 -0.79 2.64
C 0.38 -0.66 1.11
C -0.43 0.55 0.59
C -0.27 1.84 1.39
C -1.19 2.92 0.83
C -2.65 2.58 1.10
C -3.00 1.17 0.70
C -2.72 0.67 -0.69
C -1.90 0.15 0.47
C 1.84 -0.73 0.61
C 2.62 0.57 0.46
C 3.98 0.17 -0.09
S 3.66 -1.12 -1.33
C 1.97 -1.47 -0.73
N 1.00 -1.08 -1.73
C -0.10 -1.81 -2.00
O -0.41 -2.85 -1.43
C -0.95 -1.26 -3.10
C -0.39 -1.12 -4.47
N -0.57 0.06 -3.62
H 1.63 -2.50 2.89
H 0.53 -2.24 4.23
H -0.07 -2.91 2.71
H 0.97 -0.06 3.11
H -0.71 -0.52 2.95
H -0.10 -1.55 0.70
H -0.08 0.77 -0.43
H -0.53 1.67 2.44
H 0.77 2.18 1.37
H -0.95 3.89 1.28
H -1.01 3.03 -0.25
H -3.31 3.29 0.61
H -2.82 2.68 2.18
H -3.90 0.78 1.15
H -2.21 1.33 -1.37
H -3.44 0.00 -1.15
H -2.13 -0.86 0.79
H 2.41 -1.34 1.32
H 2.73 1.10 1.41
H 2.12 1.24 -0.24
H 4.51 0.99 -0.57
H 4.62 -0.24 0.70
H 1.85 -2.54 -0.58
H 1.11 -0.22 -2.24
H -1.99 -1.51 -3.01
H 0.64 -1.39 -4.64
H -1.06 -1.27 -5.30
H -1.40 0.57 -3.90

Rotational constants (GHz): 0.321, 0.256, 0.191

CC[C@@H]([C@@H]1CCC[C@H]2C[C@H]21)[C@H]1CCS[C@H]1NC(=O)[C@H]1CN1, C17H28N2OS:

49
C17H28N2OS
C 2.46 0.27 -1.85
C 0.95 0.13 -1.95
C 0.20 -0.13 -0.63
C -1.31 0.17 -0.76
C -1.60 1.55 -1.39
C -3.06 2.03 -1.19
C -3.98 0.92 -0.69
C -3.44 0.44 0.64
C -3.03 -0.99 0.85
C -1.98 0.07 0.60
C 0.36 -1.54 -0.02
C 0.25 -2.70 -1.02
C 1.64 -3.06 -1.54
S 2.73 -2.95 -0.10
C 1.64 -1.81 0.82
N 2.39 -0.65 1.24
C 1.94 0.15 2.23
O 0.90 -0.08 2.85
C 2.77 1.35 2.52
C 2.02 2.63 2.67
N 2.60 1.96 3.84
H 2.89 0.52 -2.82
H 2.71 1.09 -1.16
H 2.95 -0.63 -1.50
H 0.57 1.06 -2.38
H 0.69 -0.65 -2.68
H 0.59 0.59 0.10
H -1.75 -0.59 -1.41
H -1.39 1.50 -2.46
H -0.91 2.28 -0.97
H -3.44 2.46 -2.13
H -3.08 2.84 -0.46
H -5.00 1.29 -0.58
H -4.01 0.10 -1.41
H -3.79 0.98 1.51
H -3.22 -1.69 0.05
H -3.11 -1.39 1.85
H -1.37 0.35 1.45
H -0.45 -1.63 0.69
H -0.16 -3.57 -0.51
H -0.43 -2.46 -1.85
H 1.68 -4.08 -1.92
H 1.98 -2.39 -2.32
H 1.33 -2.32 1.73
H 3.19 -0.37 0.71
H 3.77 1.37 2.12
H 2.50 3.55 2.39
H 0.95 2.58 2.54
H 1.86 1.44 4.29

Rotational constants (GHz): 0.322, 0.234, 0.175

CC[C@@H](/C=C\c1ccc(C(C)C)c([N+](=O)[O-])c1)Sc1nnon1, C15H18N4O3S:

41
C15H18N4O3S
C 0.02 -2.69 -2.90
C 1.49 -2.27 -2.88
C 1.86 -1.57 -1.57
C 1.90 -2.52 -0.40
C 1.28 -2.34 0.77
C 0.38 -1.23 1.12
C 0.61 -0.46 2.26
C -0.21 0.62 2.57
C -1.32 0.97 1.78
C -2.15 2.18 2.14
C -1.29 3.38 2.52
C -3.12 1.83 3.27
C -1.54 0.15 0.67
N -2.69 0.36 -0.21
O -3.76 0.66 0.31
O -2.52 0.19 -1.41
C -0.72 -0.91 0.33
S 3.55 -0.86 -1.64
C 3.25 0.50 -2.66
N 4.28 1.35 -3.02
N 3.78 2.25 -3.74
O 2.43 2.02 -3.86
N 2.11 0.89 -3.16
H -0.21 -3.36 -2.08
H -0.22 -3.20 -3.83
H -0.63 -1.81 -2.83
H 2.14 -3.14 -3.01
H 1.68 -1.59 -3.71
H 1.18 -0.74 -1.38
H 2.53 -3.38 -0.53
H 1.47 -3.07 1.56
H 1.45 -0.69 2.90
H 0.02 1.22 3.44
H -2.74 2.46 1.27
H -1.91 4.26 2.63
H -0.54 3.59 1.75
H -0.77 3.22 3.46
H -3.74 2.70 3.52
H -2.57 1.54 4.16
H -3.78 1.02 2.98
H -0.95 -1.49 -0.55

Rotational constants (GHz): 0.338, 0.138, 0.129